## Calculated proton affinities (isolated molecules, 298.15 K, machine-learned potential, ±2 kJ/mol)

### CC(=O)N1CCC(CN)CC1

ion formed: atom | proton affinity (kJ/mol)
- CC(=O)N1CCC(C[NH3+])CC1: N | 937.2
- CC(=[OH+])N1CCC(CN)CC1: O | 934.3

### COC=Cc1ccncc1

- COC=Cc1cc[nH+]cc1: N | 979.2
- C[OH+]C=Cc1ccncc1: O | 768.9

### C=COC(C=Cc1ccncc1)CC

- C=COC(C=Cc1cc[nH+]cc1)CC: N | 961.6
- C=C[OH+]C(C=Cc1ccncc1)CC: O | 804.0

### c1cnc2ocnc2c1

- c1c[nH+]c2ocnc2c1: N | 888.2
- c1cnc2oc[nH+]c2c1: N | 867.2

### Clc1nc(Br)cs1

- Clc1[nH+]c(Br)cs1: N | 863.6

### CC(=O)CC(=O)CN

- CC(=O)CC(=O)C[NH3+]: N | 927.6

### CC(C)c1nc(S(C)(=O)=O)cs1

- CC(C)c1[nH+]c(S(C)(=O)=O)cs1: N | 901.9
- CC(C)c1nc(S(C)(=O)=[OH+])cs1: O | 838.5

### CN(C)C=C=O

- C[NH+](C)C=C=O: N | 909.6
- CN(C)C=C=[OH+]: O | 752.2

### CC(C)(C)c1cccc(C=CCCO)c1

- CC(C)(C)c1cccc(C=CCC[OH2+])c1: O | 822.7

### CC(C)c1cc(S)nc(CN)c1

- CC(C)c1cc(S)[nH+]c(CN)c1: N | 984.0
- CC(C)c1cc(S)nc(C[NH3+])c1: N | 956.9
- CC(C)c1cc([SH2+])nc(CN)c1: S | 808.7

### OB(O)C1CC=CCC1

- OB([OH2+])C1CC=CCC1: O | 803.8